# Reaction enthalpies from bond strengths (computed, isolated molecules, 298.15 K, bond dissociation enthalpies in kJ/mol, from a machine-learned potential, ±2 kJ/mol)

C=CC=NSC + CCl -> C + C=CC=NSCCl
Broken: H-C in C=CC=NSC 393, C-Cl in CCl 350
Formed: H-C in C 438, C-Cl in C=CC=NSCCl 314
ΔH = 743 - 752 = -9 kJ/mol

CC1C2C=CC=CC12 + OO -> OCC1C2C=CC=CC21 + O
Broken: C-H in CC1C2C=CC=CC12 409, O-O in OO 210
Formed: C-O in OCC1C2C=CC=CC21 380, H-O in O 496
ΔH = 619 - 876 = -257 kJ/mol